**Calculated proton affinities (gas phase, 298.15 K, from a machine-learned potential, ±0.5 kcal/mol)**

**CC(C)(C)c1cncc(CO)c1**

ion formed                 atom  proton affinity (kcal/mol)
CC(C)(C)c1c[nH+]cc(CO)c1   N     232.1
CC(C)(C)c1cncc(C[OH2+])c1  O     188.7

**CC(C)(C)c1cncc(S(C)(=O)=O)c1**

ion formed                        atom  proton affinity (kcal/mol)
CC(C)(C)c1c[nH+]cc(S(C)(=O)=O)c1  N     220.3
CC(C)(C)c1cncc(S(C)(=O)=[OH+])c1  O     195.9

**CC(C)(C)c1cncc(S)c1**

ion formed                atom  proton affinity (kcal/mol)
CC(C)(C)c1c[nH+]cc(S)c1   N     226.7
CC(C)(C)c1cncc([SH2+])c1  S     186.3

**CC(C)(C)c1cncc([N+](=O)[O-])c1**

ion formed                          atom  proton affinity (kcal/mol)
CC(C)(C)c1c[nH+]cc([N+](=O)[O-])c1  N     215.4

**CC(C)c1cncc(Br)c1**

ion formed             atom  proton affinity (kcal/mol)
CC(C)c1c[nH+]cc(Br)c1  N     222.0

**CC(C)c1cncc(C#N)c1**

ion formed              atom  proton affinity (kcal/mol)
CC(C)c1c[nH+]cc(C#N)c1  N     214.4
CC(C)c1cncc(C#[NH+])c1  N     191.8

**CC(C)c1cncc(C(C)(C)C)c1**

ion formed                   atom  proton affinity (kcal/mol)
CC(C)c1c[nH+]cc(C(C)(C)C)c1  N     232.5

**CC(C)c1cncc(C(F)(F)F)c1**

ion formed                   atom  proton affinity (kcal/mol)
CC(C)c1c[nH+]cc(C(F)(F)F)c1  N     218.4

**CC(C)c1cncc(C(N)=O)c1**

ion formed                 atom  proton affinity (kcal/mol)
CC(C)c1c[nH+]cc(C(N)=O)c1  N     224.2
CC(C)c1cncc(C(N)=[OH+])c1  O     209.7

**CC(C)c1cncc(C=O)c1**

ion formed              atom  proton affinity (kcal/mol)
CC(C)c1c[nH+]cc(C=O)c1  N     220.7
CC(C)c1cncc(C=[OH+])c1  O     197.1

**CC(C)c1cncc(CN)c1**

ion formed              atom  proton affinity (kcal/mol)
CC(C)c1c[nH+]cc(CN)c1   N     232.5
CC(C)c1cncc(C[NH3+])c1  N     217.6

**CC(C)c1cncc(Cc2ccccc2)c1**

ion formed                    atom  proton affinity (kcal/mol)
CC(C)c1c[nH+]cc(Cc2ccccc2)c1  N     232.0